# Bond dissociation enthalpies (computed, gas phase, 298.15 K, from a machine-learned potential, ±0.02 eV)

## COC(=O)CCCCC(N)=O

bond: radicals formed | bond dissociation enthalpy (eV)
- N-H: COC(=O)CCCCC([NH])=O + hydrogen atom, [H] | 4.969
- C-O: methoxy radical, C[O] + NC(=O)CCCC[C]=O | 4.424
- C-N: COC(=O)CCCC[C]=O + amino radical, [NH2] | 4.342
- C-H: [CH2]OC(=O)CCCCC(N)=O + hydrogen atom, [H] | 4.329
- C-H: COC(=O)C[CH]CCC(N)=O + hydrogen atom, [H] | 4.291
- C-H: COC(=O)CC[CH]CC(N)=O + hydrogen atom, [H] | 4.223
- C-C: CO[C]=O + [CH2]CCCC(N)=O | 4.165
- C-H: COC(=O)CCC[CH]C(N)=O + hydrogen atom, [H] | 4.102
- C-H: COC(=O)[CH]CCCC(N)=O + hydrogen atom, [H] | 4.030
- C-C: [CH2]CC(=O)OC + [CH2]CC(N)=O | 3.975
- C-C: [CH2]CCCC(=O)OC + N[C]=O | 3.876
- C-C: [CH2]CCC(=O)OC + [CH2]C(N)=O | 3.846
- C-O: methyl radical, [CH3] + NC(=O)CCCCC([O])=O | 3.843
- C-C: [CH2]C(=O)OC + [CH2]CCC(N)=O | 3.828

## C#CC(Br)CCOc1ccccc1

- C-H: [C]#CC(Br)CCOc1ccccc1 + hydrogen atom, [H] | 5.797
- C-C: [C]#C + Br[CH]CCOc1ccccc1 | 5.278
- C-H: C#CC(Br)CCOc1cc[c]cc1 + hydrogen atom, [H] | 4.931
- C-H: C#CC(Br)CCOc1[c]cccc1 + hydrogen atom, [H] | 4.885
- C-H: C#CC(Br)CCOc1c[c]ccc1 + hydrogen atom, [H] | 4.879
- C-O: C#CC(Br)CC[O] + phenyl radical, [c]1ccccc1 | 4.433
- C-H: C#CC(Br)[CH]COc1ccccc1 + hydrogen atom, [H] | 4.272
- C-H: C#CC(Br)C[CH]Oc1ccccc1 + hydrogen atom, [H] | 4.178
- C-H: C#C[C](Br)CCOc1ccccc1 + hydrogen atom, [H] | 3.821
- C-C: C#CC([CH2])Br + [CH2]Oc1ccccc1 | 3.798
- C-C: C#C[CH]Br + [CH2]COc1ccccc1 | 3.488
- C-O: C#CC(Br)C[CH2] + phenoxy radical, [O]c1ccccc1 | 2.953
- C-Br: C#C[CH]CCOc1ccccc1 + bromine atom, [Br] | 2.520

## Cc1oc(C(N)=O)cc1C(C)(C)C

- C-H: Cc1oc(C(N)=O)[c]c1C(C)(C)C + hydrogen atom, [H] | 5.213
- N-H: Cc1oc(C([NH])=O)cc1C(C)(C)C + hydrogen atom, [H] | 4.874
- C-C: methyl radical, [CH3] + CC(C)(C)c1[c]oc(C(N)=O)c1 | 4.794
- C-C: Cc1o[c]cc1C(C)(C)C + N[C]=O | 4.789
- C-C: Cc1[c]cc(C(N)=O)o1 + tert-butyl radical, C[C](C)C | 4.564
- C-H: [CH2]C(C)(C)c1cc(C(N)=O)oc1C + hydrogen atom, [H] | 4.396
- C-N: Cc1oc([C]=O)cc1C(C)(C)C + amino radical, [NH2] | 4.327
- C-H: [CH2]c1oc(C(N)=O)cc1C(C)(C)C + hydrogen atom, [H] | 3.672
- C-C: C[C](C)c1cc(C(N)=O)oc1C + methyl radical, [CH3] | 3.361

## Brc1ccc(-c2ccccc2)nn1

- C-C: Brc1cc[c]nn1 + phenyl radical, [c]1ccccc1 | 5.044
- C-H: Brc1ccc(-c2cc[c]cc2)nn1 + hydrogen atom, [H] | 4.900
- C-H: Brc1ccc(-c2c[c]ccc2)nn1 + hydrogen atom, [H] | 4.895
- C-H: Brc1[c]cc(-c2ccccc2)nn1 + hydrogen atom, [H] | 4.876
- C-H: Brc1ccc(-c2[c]cccc2)nn1 + hydrogen atom, [H] | 4.832
- C-H: Brc1c[c]c(-c2ccccc2)nn1 + hydrogen atom, [H] | 4.776
- C-Br: bromine atom, [Br] + [c]1ccc(-c2ccccc2)nn1 | 3.382

## O=C(O)CC=S

- O-H: [O]C(=O)CC=S + hydrogen atom, [H] | 4.813
- C-O: O=[C]CC=S + hydroxyl radical, [OH] | 4.721
- C-H: O=C(O)C[C]=S + hydrogen atom, [H] | 4.057
- C-C: [CH2]C(=O)O + [CH]=S | 3.448
- C-H: O=C(O)[CH]C=S + hydrogen atom, [H] | 3.438
- C-C: O=[C]O + [CH2]C=S | 3.094

## COc1cscc1CN

- C-H: COc1[c]scc1CN + hydrogen atom, [H] | 5.128
- C-H: COc1cs[c]c1CN + hydrogen atom, [H] | 5.098
- C-O: methoxy radical, C[O] + NCc1[c]csc1 | 4.497
- N-H: COc1cscc1C[NH] + hydrogen atom, [H] | 4.371
- C-C: COc1[c]csc1 + [CH2]N | 4.358
- C-H: [CH2]Oc1cscc1CN + hydrogen atom, [H] | 4.262
- C-H: COc1cscc1[CH]N + hydrogen atom, [H] | 3.530
- C-N: [CH2]c1cscc1OC + amino radical, [NH2] | 3.207
- C-O: methyl radical, [CH3] + NCc1cscc1[O] | 2.607

## OCCC(O)C(O)Cc1ccc(C(F)(F)F)cc1

- C-F: OCCC(O)C(O)Cc1ccc([C](F)F)cc1 + fluorine atom, [F] | 5.174
- C-H: OCCC(O)C(O)Cc1[c]cc(C(F)(F)F)cc1 + hydrogen atom, [H] | 4.906
- C-H: OCCC(O)C(O)Cc1c[c]c(C(F)(F)F)cc1 + hydrogen atom, [H] | 4.905
- C-C: OCCC(O)C(O)Cc1cc[c]cc1 + F[C](F)F | 4.797
- O-H: [O]C(CCO)C(O)Cc1ccc(C(F)(F)F)cc1 + hydrogen atom, [H] | 4.672
- O-H: [O]C(Cc1ccc(C(F)(F)F)cc1)C(O)CCO + hydrogen atom, [H] | 4.649
- O-H: [O]CCC(O)C(O)Cc1ccc(C(F)(F)F)cc1 + hydrogen atom, [H] | 4.590
- C-C: [CH2]C(O)C(O)CCO + FC(F)(F)c1cc[c]cc1 | 4.514
- C-H: OC[CH]C(O)C(O)Cc1ccc(C(F)(F)F)cc1 + hydrogen atom, [H] | 4.312
- C-O: OCCC(O)[CH]Cc1ccc(C(F)(F)F)cc1 + hydroxyl radical, [OH] | 4.238
- C-O: OCC[CH]C(O)Cc1ccc(C(F)(F)F)cc1 + hydroxyl radical, [OH] | 4.228
- C-O: hydroxyl radical, [OH] + [CH2]CC(O)C(O)Cc1ccc(C(F)(F)F)cc1 | 4.129
- C-H: O[CH]CC(O)C(O)Cc1ccc(C(F)(F)F)cc1 + hydrogen atom, [H] | 4.091
- C-H: OCC[C](O)C(O)Cc1ccc(C(F)(F)F)cc1 + hydrogen atom, [H] | 4.072
- C-H: OCCC(O)[C](O)Cc1ccc(C(F)(F)F)cc1 + hydrogen atom, [H] | 4.033
- C-C: [CH2]CO + O[CH]C(O)Cc1ccc(C(F)(F)F)cc1 | 3.860
- C-H: OCCC(O)C(O)[CH]c1ccc(C(F)(F)F)cc1 + hydrogen atom, [H] | 3.836
- C-C: [CH2]O + [CH2]C(O)C(O)Cc1ccc(C(F)(F)F)cc1 | 3.834
- C-C: O[CH]CCO + O[CH]Cc1ccc(C(F)(F)F)cc1 | 3.651
- C-C: O[CH]C(O)CCO + [CH2]c1ccc(C(F)(F)F)cc1 | 3.218

## CCc1c[nH]c(C=CBr)c1S(N)(=O)=O

- C-C: CCc1c[nH][c]c1S(N)(=O)=O + [CH]=CBr | 5.516
- C-H: CCc1[c][nH]c(C=CBr)c1S(N)(=O)=O + hydrogen atom, [H] | 5.203
- C-C: ethyl radical, [CH2]C + NS(=O)(=O)c1[c]c[nH]c1C=CBr | 4.824
- C-H: CCc1c[nH]c(C=[C]Br)c1S(N)(=O)=O + hydrogen atom, [H] | 4.748
- N-H: CCc1c[nH]c(C=CBr)c1S([NH])(=O)=O + hydrogen atom, [H] | 4.568
- C-H: CCc1c[nH]c([C]=CBr)c1S(N)(=O)=O + hydrogen atom, [H] | 4.485
- C-H: [CH2]Cc1c[nH]c(C=CBr)c1S(N)(=O)=O + hydrogen atom, [H] | 4.413
- C-S: CCc1[c]c(C=CBr)[nH]c1 + N[S](=O)=O | 4.027
- N-H: CCC1=C[N]C(C=CBr)=C1S(N)(=O)=O + hydrogen atom, [H] | 3.906
- C-H: C[CH]c1c[nH]c(C=CBr)c1S(N)(=O)=O + hydrogen atom, [H] | 3.863
- C-Br: [CH]=Cc1[nH]cc(CC)c1S(N)(=O)=O + bromine atom, [Br] | 3.507
- C-C: methyl radical, [CH3] + [CH2]c1c[nH]c(C=CBr)c1S(N)(=O)=O | 3.445
- N-S: CCc1c[nH]c(C=CBr)c1[S](=O)=O + amino radical, [NH2] | 3.321